Reaction energies (computed, gas phase, 298.15 K, from a machine-learned potential, ±0.9 kcal/mol):

| reaction | heat of reaction (kcal/mol) | Gibbs energy of reaction (kcal/mol) |
| --- | --- | --- |
| C=CC=C(C(=O)Oc1ccccc1)[N+](=O)[O-] + hydrogen ([H][H]) -> CCC=C(C(=O)Oc1ccccc1)[N+](=O)[O-] | -27.4 | -19.2 |
| C=CC=C(C(=O)Oc1ccccc1)[N+](=O)[O-] + water (O) -> C=CC=C(C(=O)O)[N+](=O)[O-] + phenol (Oc1ccccc1) | -1.3 | -2.3 |
| C=CC=C(C(=O)Oc1ccccc1)[N+](=O)[O-] + bromine (BrBr) -> C=CC(Br)C(Br)(C(=O)Oc1ccccc1)[N+](=O)[O-] | -14.2 | -1.8 |
| C=CC=C(C(=O)Oc1ccccc1)[N+](=O)[O-] + ethylene (C=C) -> O=C(Oc1ccccc1)C1([N+](=O)[O-])C=CCCC1 | -44.7 | -30.2 |
| C=CC=C(C(=O)S(C)=O)C(F)F + hydrogen chloride (Cl) -> CS(=O)C(=O)C(=CCCCl)C(F)F | -10.2 | 0.7 |
| C=CC=C(C(=O)S(C)=O)C(F)F + hydrogen bromide (Br) -> CS(=O)C(=O)C(=CCCBr)C(F)F | -12.5 | -1.3 |
| C=CC=C(C(=O)S(C)=O)C(F)F + hydrogen chloride (Cl) -> CC(Cl)C=C(C(=O)S(C)=O)C(F)F | -11.3 | -0.6 |
| C=CC=C(C(=O)S(C)=O)C(F)F + 1,3-butadiene (C=CC=C) -> C=CC1CC=CCC1(C(=O)S(C)=O)C(F)F | -35.1 | -19.5 |
| C=CC=C(C(=O)S)c1ccc([N+](=O)[O-])cc1 + hydrogen ([H][H]) -> CCC=C(C(=O)S)c1ccc([N+](=O)[O-])cc1 | -26.4 | -18.1 |
| C=CC=C(C(=O)S)c1ccc([N+](=O)[O-])cc1 + 1,3-butadiene (C=CC=C) -> O=C(S)C(=CC1CC=CCC1)c1ccc([N+](=O)[O-])cc1 | -36.2 | -21.4 |
| C=CC=C(C(=O)S)c1ccc([N+](=O)[O-])cc1 + nitric acid (O[N+](=O)[O-]) -> C=CC=C(C(=O)S)c1ccc([N+](=O)[O-])c([N+](=O)[O-])c1 + water (O) | -18.4 | -16.5 |
| C=CC=C(C(=O)S)c1ccc([N+](=O)[O-])cc1 + hydrogen chloride (Cl) -> O=C(S)C(=CCCCl)c1ccc([N+](=O)[O-])cc1 | -9.9 | 0.9 |